Conformers of C[C@@H]1O[C@@](C)(C(F)(F)F)C[C@H]1CO (calculated, gas phase, atoms numbered as in the SMILES, hydrogens last, ±0.4 kJ/mol):

| conformer | shape | energy above the lowest (kJ/mol) |
| --- | --- | --- |
| 1 | O3-C4-C6-F7 -64°; C10-C11-C12-O13 -177°; C11-C12-O13-H26 177° | 0.0 |
| 2 | O3-C4-C6-F7 176°; C10-C11-C12-O13 -63°; C11-C12-O13-H26 -180° | 0.2 |
| 3 | O3-C4-C6-F7 56°; C10-C11-C12-O13 58°; C11-C12-O13-H26 -178° | 1.1 |
| 4 | O3-C4-C6-F7 -64°; C10-C11-C12-O13 52°; C11-C12-O13-H26 70° | 2.3 |
| 5 | O3-C4-C6-F7 57°; C10-C11-C12-O13 -174°; C11-C12-O13-H26 -77° | 4.5 |